## Calculated electron affinities of radicals (gas phase, 298.15 K, ±3 kJ/mol)

| radical | anion | electron affinity (kJ/mol) |
| --- | --- | --- |
| CSc1cccc([N]C(=O)CC(F)(F)F)c1 | CSc1cccc([N-]C(=O)CC(F)(F)F)c1 | 303.9 |
| CSc1cccc(NC(=O)[CH]C(F)(F)F)c1 | CSc1cccc(NC(=O)[CH-]C(F)(F)F)c1 | 277.2 |
| CCC(=O)[N]C1CCCSC1 | CCC(=O)[N-]C1CCCSC1 | 281.8 |